Computed acidities (isolated molecules, 298.15 K, ±2 kJ/mol)

O=[N+]([O-])C=C=CC[N+](=O)[O-]

ion formed                          atom  deprotonation enthalpy (kJ/mol)
O=[N+]([O-])C=C=C[CH-][N+](=O)[O-]  C     1363

C=Cc1cccc(CO)n1

ion formed          atom  deprotonation enthalpy (kJ/mol)
C=Cc1cccc(C[O-])n1  O     1544

O=C(Cc1ccc([N+](=O)[O-])cc1)OP(=O)(O)O

ion formed                                  atom  deprotonation enthalpy (kJ/mol)
O=C(Cc1ccc([N+](=O)[O-])cc1)OP(=O)([O-])O   O     1306
O=C([CH-]c1ccc([N+](=O)[O-])cc1)OP(=O)(O)O  C     1318

CC(=O)NCNC(=O)OCC(F)(F)F

ion formed                     atom  deprotonation enthalpy (kJ/mol)
CC(=O)NC[N-]C(=O)OCC(F)(F)F    N     1440
CC(=O)[N-]CNC(=O)OCC(F)(F)F    N     1452
[CH2-]C(=O)NCNC(=O)OCC(F)(F)F  C     1523